Calculated electron affinities of radicals (gas phase, 298.15 K, ±2 kJ/mol)

radical	anion	electron affinity (kJ/mol)
CC(C)c1coc([NH])c1	CC(C)c1coc([NH-])c1	121
[CH2]S(=O)(=O)c1cc([N+](=O)[O-])[nH]n1	[CH2-]S(=O)(=O)c1cc([N+](=O)[O-])[nH]n1	267
CS(=O)(=O)C1=N[N]C([N+](=O)[O-])=C1	CS(=O)(=O)c1cc([N+](=O)[O-])[n-]n1	474
[CH2]C(=O)Nc1cnc2cn(P(C)C[N+](=O)[O-])nc2n1	[CH2-]C(=O)Nc1cnc2cn(P(C)C[N+](=O)[O-])nc2n1	253
CC(=O)[N]c1cnc2cn(P(C)C[N+](=O)[O-])nc2n1	CC(=O)[N-]c1cnc2cn(P(C)C[N+](=O)[O-])nc2n1	346
[NH]C(=O)c1ccc(Br)cc1	[NH-]C(=O)c1ccc(Br)cc1	315